## Electron affinities of radicals (computed, isolated molecules, 298.15 K, machine-learned potential, ±2 kJ/mol)

radical: anion; electron affinity (kJ/mol)
C=CCC=Cc1cccc(C[O])c1: C=CCC=Cc1cccc(C[O-])c1; 214
[CH2]S(=O)(=O)c1cccc(C=CCC=C)c1: C=CCC=Cc1cccc(S([CH2-])(=O)=O)c1; 233